# Conformers (computed, gas phase, atoms numbered as in the SMILES, hydrogens last, from a machine-learned potential, ±0.1 kcal/mol)

## COC(CCF)(OC)OC(C)=O

conformer	shape	energy above the lowest (kcal/mol)
1	C1-O2-C3-C4 -178°; O2-C3-C4-C5 66°; C3-C4-C5-F6 179°; O2-C3-O7-C8 -179°; O2-C3-O9-C10 59°	0.00
2	C1-O2-C3-C4 -58°; O2-C3-C4-C5 104°; C3-C4-C5-F6 -72°; O2-C3-O7-C8 52°; O2-C3-O9-C10 65°	1.19
3	C1-O2-C3-C4 174°; O2-C3-C4-C5 61°; C3-C4-C5-F6 -177°; O2-C3-O7-C8 -174°; O2-C3-O9-C10 -156°	1.48
4	C1-O2-C3-C4 -61°; O2-C3-C4-C5 -56°; C3-C4-C5-F6 180°; O2-C3-O7-C8 -13°; O2-C3-O9-C10 62°	1.99
5	C1-O2-C3-C4 175°; O2-C3-C4-C5 17°; C3-C4-C5-F6 174°; O2-C3-O7-C8 -60°; O2-C3-O9-C10 59°	2.05

## CC(=O)N(C)c1ccc([C@H](O)c2cnn[nH]2)cc1[Si](C)(C)C

conformer	shape	energy above the lowest (kcal/mol)
1	C1-C2-N4-C5 -170°; C2-N4-C6-C7 -78°; C8-C9-C10-O11 -128°; C9-C10-O11-H32 57°; C9-C10-C12-C13 -31°	0.00
2	C1-C2-N4-C5 168°; C2-N4-C6-C7 78°; C8-C9-C10-O11 50°; C9-C10-O11-H32 58°; C9-C10-C12-C13 -31°	0.04
3	C1-C2-N4-C5 -170°; C2-N4-C6-C7 -78°; C8-C9-C10-O11 -111°; C9-C10-O11-H32 50°; C9-C10-C12-C13 -47°	0.05
4	C1-C2-N4-C5 -169°; C2-N4-C6-C7 -78°; C8-C9-C10-O11 -174°; C9-C10-O11-H32 -175°; C9-C10-C12-C13 -132°	0.92
5	C1-C2-N4-C5 5°; C2-N4-C6-C7 -111°; C8-C9-C10-O11 -121°; C9-C10-O11-H32 54°; C9-C10-C12-C13 -33°	2.71